Conformers of NCOC=O (calculated, gas phase, atoms numbered as in the SMILES, hydrogens last, machine-learned potential, ±0.004 eV)

conformer: shape, ΔE (eV)
1: H6-N1-C2-O3 62°; N1-C2-O3-C4 -180°; C2-O3-C4-O5 0°, 0.000
2: H6-N1-C2-O3 139°; N1-C2-O3-C4 70°; C2-O3-C4-O5 1°, 0.064
3: H6-N1-C2-O3 -114°; N1-C2-O3-C4 180°; C2-O3-C4-O5 0°, 0.147
4: H6-N1-C2-O3 -61°; N1-C2-O3-C4 -180°; C2-O3-C4-O5 -180°, 0.223
5: H6-N1-C2-O3 76°; N1-C2-O3-C4 72°; C2-O3-C4-O5 -176°, 0.273